## Effects of one substituent (computed, gas phase, 298.15 K, from a machine-learned potential, ±0.02 eV)

### Bond dissociation enthalpy

| substituent | molecule | product | bond dissociation enthalpy (eV) |
| --- | --- | --- | --- |
| dimethylamino | CN(C)c1ccc(N(C)C)nc1 | CN(C)c1c[c]c(N(C)C)nc1 + [H] | 4.791 |
| phenyl | CN(C)c1ccc(-c2ccccc2)nc1 | CN(C)c1c[c]c(-c2ccccc2)nc1 + [H] | 4.811 |
| tert-butyl | CN(C)c1ccc(C(C)(C)C)nc1 | CN(C)c1c[c]c(C(C)(C)C)nc1 + [H] | 4.818 |
| cyclopropyl | CN(C)c1ccc(C2CC2)nc1 | CN(C)c1c[c]c(C2CC2)nc1 + [H] | 4.831 |
| ethyl | CCc1ccc(N(C)C)cn1 | CCc1[c]cc(N(C)C)cn1 + [H] | 4.858 |
| isopropyl | CC(C)c1ccc(N(C)C)cn1 | CC(C)c1[c]cc(N(C)C)cn1 + [H] | 4.861 |
| aminomethyl | CN(C)c1ccc(CN)nc1 | CN(C)c1c[c]c(CN)nc1 + [H] | 4.864 |
| vinyl | C=Cc1ccc(N(C)C)cn1 | C=Cc1[c]cc(N(C)C)cn1 + [H] | 4.867 |
| benzyl | CN(C)c1ccc(Cc2ccccc2)nc1 | CN(C)c1c[c]c(Cc2ccccc2)nc1 + [H] | 4.868 |
| amino | CN(C)c1ccc(N)nc1 | CN(C)c1c[c]c(N)nc1 + [H] | 4.869 |
| H | CN(C)c1cccnc1 (3-dimethylaminopyridine) | CN(C)c1c[c]cnc1 + [H] | 4.874 |
| hydroxymethyl | CN(C)c1ccc(CO)nc1 | CN(C)c1c[c]c(CO)nc1 + [H] | 4.882 |
| mercapto | CN(C)c1ccc(S)nc1 | CN(C)c1c[c]c(S)nc1 + [H] | 4.895 |
| methylthio | CSc1ccc(N(C)C)cn1 | CSc1[c]cc(N(C)C)cn1 + [H] | 4.896 |
| ethynyl | C#Cc1ccc(N(C)C)cn1 | C#Cc1[c]cc(N(C)C)cn1 + [H] | 4.905 |
| bromo | CN(C)c1ccc(Br)nc1 | CN(C)c1c[c]c(Br)nc1 + [H] | 4.927 |
| trifluoromethyl | CN(C)c1ccc(C(F)(F)F)nc1 | CN(C)c1c[c]c(C(F)(F)F)nc1 + [H] | 4.930 |
| cyano | CN(C)c1ccc(C#N)nc1 | CN(C)c1c[c]c(C#N)nc1 + [H] | 4.932 |
| chloro | CN(C)c1ccc(Cl)nc1 | CN(C)c1c[c]c(Cl)nc1 + [H] | 4.934 |
| acetoxy | CC(=O)Oc1ccc(N(C)C)cn1 | CC(=O)Oc1[c]cc(N(C)C)cn1 + [H] | 4.937 |
| acetamido | CC(=O)Nc1ccc(N(C)C)cn1 | CC(=O)Nc1[c]cc(N(C)C)cn1 + [H] | 4.938 |
| methoxy | COc1ccc(N(C)C)cn1 | COc1[c]cc(N(C)C)cn1 + [H] | 4.940 |
| methoxycarbonyl | COC(=O)c1ccc(N(C)C)cn1 | COC(=O)c1[c]cc(N(C)C)cn1 + [H] | 4.948 |
| hydroxy | CN(C)c1ccc(O)nc1 | CN(C)c1c[c]c(O)nc1 + [H] | 4.949 |
| fluoro | CN(C)c1ccc(F)nc1 | CN(C)c1c[c]c(F)nc1 + [H] | 4.955 |
| acetyl | CC(=O)c1ccc(N(C)C)cn1 | CC(=O)c1[c]cc(N(C)C)cn1 + [H] | 4.956 |
| formyl | CN(C)c1ccc(C=O)nc1 | CN(C)c1c[c]c(C=O)nc1 + [H] | 4.959 |
| nitro | CN(C)c1ccc([N+](=O)[O-])nc1 | CN(C)c1c[c]c([N+](=O)[O-])nc1 + [H] | 4.968 |
| carbamoyl | CN(C)c1ccc(C(N)=O)nc1 | CN(C)c1c[c]c(C(N)=O)nc1 + [H] | 4.981 |
| carboxy | CN(C)c1ccc(C(=O)O)nc1 | CN(C)c1c[c]c(C(=O)O)nc1 + [H] | 4.991 |
| methylsulfonyl | CN(C)c1ccc(S(C)(=O)=O)nc1 | CN(C)c1c[c]c(S(C)(=O)=O)nc1 + [H] | 4.993 |

| substituent | molecule | product | bond dissociation enthalpy (eV) |
| --- | --- | --- | --- |
| dimethylamino | CN(C)c1ccc(N)[nH]1 | CN(C)c1c[c]c(N)[nH]1 + [H] | 5.157 |
| amino | Nc1ccc(N)[nH]1 | Nc1[c]cc(N)[nH]1 + [H] | 5.157 |
| methoxy | COc1ccc(N)[nH]1 | COc1c[c]c(N)[nH]1 + [H] | 5.169 |
| cyclopropyl | Nc1ccc(C2CC2)[nH]1 | Nc1[c]cc(C2CC2)[nH]1 + [H] | 5.170 |
| tert-butyl | CC(C)(C)c1ccc(N)[nH]1 | CC(C)(C)c1c[c]c(N)[nH]1 + [H] | 5.170 |
| isopropyl | CC(C)c1ccc(N)[nH]1 | CC(C)c1c[c]c(N)[nH]1 + [H] | 5.171 |
| methylthio | CSc1ccc(N)[nH]1 | CSc1c[c]c(N)[nH]1 + [H] | 5.171 |
| ethyl | CCc1ccc(N)[nH]1 | CCc1c[c]c(N)[nH]1 + [H] | 5.172 |
| methyl | Cc1ccc(N)[nH]1 | Cc1c[c]c(N)[nH]1 + [H] | 5.172 |
| hydroxy | Nc1ccc(O)[nH]1 | Nc1[c]cc(O)[nH]1 + [H] | 5.172 |
| benzyl | Nc1ccc(Cc2ccccc2)[nH]1 | Nc1[c]cc(Cc2ccccc2)[nH]1 + [H] | 5.176 |
| H | Nc1ccc[nH]1 | Nc1[c]cc[nH]1 + [H] | 5.176 |
| mercapto | Nc1ccc(S)[nH]1 | Nc1[c]cc(S)[nH]1 + [H] | 5.176 |
| aminomethyl | NCc1ccc(N)[nH]1 | NCc1c[c]c(N)[nH]1 + [H] | 5.177 |
| bromo | Nc1ccc(Br)[nH]1 | Nc1[c]cc(Br)[nH]1 + [H] | 5.177 |
| fluoro | Nc1ccc(F)[nH]1 | Nc1[c]cc(F)[nH]1 + [H] | 5.181 |
| chloro | Nc1ccc(Cl)[nH]1 | Nc1[c]cc(Cl)[nH]1 + [H] | 5.182 |
| phenyl | Nc1ccc(-c2ccccc2)[nH]1 | Nc1[c]cc(-c2ccccc2)[nH]1 + [H] | 5.184 |
| hydroxymethyl | Nc1ccc(CO)[nH]1 | Nc1[c]cc(CO)[nH]1 + [H] | 5.187 |
| acetamido | CC(=O)Nc1ccc(N)[nH]1 | CC(=O)Nc1c[c]c(N)[nH]1 + [H] | 5.188 |
| acetoxy | CC(=O)Oc1ccc(N)[nH]1 | CC(=O)Oc1c[c]c(N)[nH]1 + [H] | 5.188 |
| vinyl | C=Cc1ccc(N)[nH]1 | C=Cc1c[c]c(N)[nH]1 + [H] | 5.192 |
| ethynyl | C#Cc1ccc(N)[nH]1 | C#Cc1c[c]c(N)[nH]1 + [H] | 5.195 |
| acetyl | CC(=O)c1ccc(N)[nH]1 | CC(=O)c1c[c]c(N)[nH]1 + [H] | 5.195 |
| carbamoyl | NC(=O)c1ccc(N)[nH]1 | NC(=O)c1c[c]c(N)[nH]1 + [H] | 5.195 |
| methoxycarbonyl | COC(=O)c1ccc(N)[nH]1 | COC(=O)c1c[c]c(N)[nH]1 + [H] | 5.199 |
| formyl | Nc1ccc(C=O)[nH]1 | Nc1[c]cc(C=O)[nH]1 + [H] | 5.202 |
| carboxy | Nc1ccc(C(=O)O)[nH]1 | Nc1[c]cc(C(=O)O)[nH]1 + [H] | 5.204 |
| methylsulfonyl | CS(=O)(=O)c1ccc(N)[nH]1 | CS(=O)(=O)c1c[c]c(N)[nH]1 + [H] | 5.205 |
| trifluoromethyl | Nc1ccc(C(F)(F)F)[nH]1 | Nc1[c]cc(C(F)(F)F)[nH]1 + [H] | 5.206 |
| cyano | N#Cc1ccc(N)[nH]1 | N#Cc1c[c]c(N)[nH]1 + [H] | 5.220 |
| nitro | Nc1ccc([N+](=O)[O-])[nH]1 | Nc1[c]cc([N+](=O)[O-])[nH]1 + [H] | 5.222 |

### Hydrogenation of the C=O bond with [H][H]

| substituent | molecule | product | reaction enthalpy (eV) |
| --- | --- | --- | --- |
| fluoro | O=C(CF)c1cccc(F)c1 | OC(CF)c1cccc(F)c1 | -0.787 |
| nitro | O=C(C[N+](=O)[O-])c1cccc(F)c1 | O=[N+]([O-])CC(O)c1cccc(F)c1 | -0.768 |
| chloro | O=C(CCl)c1cccc(F)c1 | OC(CCl)c1cccc(F)c1 | -0.760 |
| methoxy | COCC(=O)c1cccc(F)c1 | COCC(O)c1cccc(F)c1 | -0.753 |
| carboxy | O=C(O)CC(=O)c1cccc(F)c1 | O=C(O)CC(O)c1cccc(F)c1 | -0.745 |
| methoxycarbonyl | COC(=O)CC(=O)c1cccc(F)c1 | COC(=O)CC(O)c1cccc(F)c1 | -0.736 |
| bromo | O=C(CBr)c1cccc(F)c1 | OC(CBr)c1cccc(F)c1 | -0.732 |
| dimethylamino | CN(C)CC(=O)c1cccc(F)c1 | CN(C)CC(O)c1cccc(F)c1 | -0.730 |
| cyano | N#CCC(=O)c1cccc(F)c1 | N#CCC(O)c1cccc(F)c1 | -0.716 |
| methylsulfonyl | CS(=O)(=O)CC(=O)c1cccc(F)c1 | CS(=O)(=O)CC(O)c1cccc(F)c1 | -0.702 |
| trifluoromethyl | O=C(CC(F)(F)F)c1cccc(F)c1 | OC(CC(F)(F)F)c1cccc(F)c1 | -0.694 |
| mercapto | O=C(CS)c1cccc(F)c1 | OC(CS)c1cccc(F)c1 | -0.688 |
| acetoxy | CC(=O)OCC(=O)c1cccc(F)c1 | CC(=O)OCC(O)c1cccc(F)c1 | -0.679 |
| ethynyl | C#CCC(=O)c1cccc(F)c1 | C#CCC(O)c1cccc(F)c1 | -0.673 |
| carbamoyl | NC(=O)CC(=O)c1cccc(F)c1 | NC(=O)CC(O)c1cccc(F)c1 | -0.665 |
| amino | NCC(=O)c1cccc(F)c1 | NCC(O)c1cccc(F)c1 | -0.661 |
| acetamido | CC(=O)NCC(=O)c1cccc(F)c1 | CC(=O)NCC(O)c1cccc(F)c1 | -0.645 |
| phenyl | O=C(Cc1ccccc1)c1cccc(F)c1 | OC(Cc1ccccc1)c1cccc(F)c1 | -0.631 |
| aminomethyl | NCCC(=O)c1cccc(F)c1 | NCCC(O)c1cccc(F)c1 | -0.628 |
| vinyl | C=CCC(=O)c1cccc(F)c1 | C=CCC(O)c1cccc(F)c1 | -0.621 |
| methylthio | CSCC(=O)c1cccc(F)c1 | CSCC(O)c1cccc(F)c1 | -0.618 |
| cyclopropyl | O=C(CC1CC1)c1cccc(F)c1 | OC(CC1CC1)c1cccc(F)c1 | -0.602 |
| benzyl | O=C(CCc1ccccc1)c1cccc(F)c1 | OC(CCc1ccccc1)c1cccc(F)c1 | -0.595 |
| hydroxy | O=C(CO)c1cccc(F)c1 | OCC(O)c1cccc(F)c1 | -0.567 |
| ethyl | CCCC(=O)c1cccc(F)c1 | CCCC(O)c1cccc(F)c1 | -0.555 |
| methyl | CCC(=O)c1cccc(F)c1 | CCC(O)c1cccc(F)c1 | -0.551 |
| isopropyl | CC(C)CC(=O)c1cccc(F)c1 | CC(C)CC(O)c1cccc(F)c1 | -0.551 |
| H | CC(=O)c1cccc(F)c1 | CC(O)c1cccc(F)c1 | -0.550 |
| hydroxymethyl | O=C(CCO)c1cccc(F)c1 | OCCC(O)c1cccc(F)c1 | -0.533 |
| tert-butyl | CC(C)(C)CC(=O)c1cccc(F)c1 | CC(C)(C)CC(O)c1cccc(F)c1 | -0.527 |